Calculated geometry and vibrations (isolated molecules, Å, at the energy minimum):

O=C(Cc1cccc(Cl)c1)[C@@H]1NC[C@H]2CCO[C@@H]21, C14H16ClNO2

34
O=C(Cc1cccc(Cl)c1)[C@@H]1NC[C@H]2CCO[C@@H]21
O -1.3220 -1.4289 -1.2076
C -1.5253 -0.5315 -0.4217
C -1.5478 -0.7620 1.0814
C -0.4232 -1.6493 1.5376
C -0.4776 -3.0306 1.3593
C 0.5855 -3.8315 1.7579
C 1.7197 -3.2689 2.3330
C 1.7642 -1.8927 2.5013
Cl 3.1730 -1.1659 3.2074
C 0.7095 -1.0783 2.1142
C -1.8232 0.8832 -0.8913
N -1.9705 0.9966 -2.3544
C -0.7484 1.6333 -2.9343
C 0.2522 1.5371 -1.8025
C 1.4214 2.4327 -1.4429
C 1.4585 2.2319 0.0969
O 0.1686 1.7023 0.5048
C -0.6516 1.8266 -0.6324
H -2.5120 -1.2280 1.3025
H -1.5136 0.1958 1.5966
H -1.3498 -3.4757 0.9019
H 0.5348 -4.9023 1.6208
H 2.5527 -3.8800 2.6459
H 0.7697 -0.0076 2.2457
H -2.7317 1.2113 -0.3783
H -2.0523 0.0556 -2.7190
H -0.9614 2.6733 -3.1897
H -0.4553 1.1109 -3.8415
H 0.5654 0.4922 -1.7096
H 2.3659 2.1538 -1.9034
H 1.2049 3.4722 -1.6910
H 2.2107 1.5032 0.3963
H 1.6388 3.1659 0.6277
H -1.0298 2.8554 -0.7117

Harmonic vibrations (cm^-1): 13, 23, 49, 87, 94, 96, 135, 189, 202, 225, 243, 254, 314, 343, 380, 394, 419, 445, 486, 527, 555, 584, 625, 666, 680, 696, 712, 745, 774, 798, 841, 858, 883, 906, 916, 926, 935, 955, 959, 984, 990, 992, 1017, 1039, 1058, 1103, 1118, 1121, 1127, 1152, 1162, 1179, 1184, 1189, 1206, 1217, 1234, 1237, 1286, 1298, 1308, 1312, 1336, 1336, 1338, 1357, 1372, 1396, 1405, 1427, 1463, 1471, 1485, 1504, 1515, 1522, 1529, 1624, 1646, 1769, 2971, 3028, 3033, 3041, 3043, 3055, 3063, 3102, 3118, 3118, 3129, 3189, 3203, 3209, 3216, 3527
Zero-point energy: 7.624 eV
Entropy at 298.15 K (vibrations below 60 cm^-1 counted as 60): 530.3 J/(mol K)
Rotational constants (GHz): 0.624, 0.258, 0.202

O=C(Cc1cccc(Cl)c1)[C@@H]1NC[C@H]2CCO[C@H]21, C14H16ClNO2

34
O=C(Cc1cccc(Cl)c1)[C@@H]1NC[C@H]2CCO[C@H]21
O 1.8251 -1.4717 2.0185
C 1.3724 -0.7394 1.1664
C 2.1069 0.5027 0.6944
C 1.3178 1.7576 0.9697
C 1.3113 2.3174 2.2464
C 0.5594 3.4561 2.5097
C -0.1991 4.0494 1.5068
C -0.1897 3.4808 0.2408
Cl -1.1336 4.2014 -1.0214
C 0.5579 2.3458 -0.0402
C 0.0800 -1.0572 0.4580
N -0.6971 -2.0673 1.1434
C -1.5099 -2.6895 0.1017
C -0.6807 -2.6938 -1.1967
C -1.4321 -2.2202 -2.4434
C -1.1777 -0.7193 -2.4173
O 0.1761 -0.5980 -1.9845
C 0.3718 -1.5825 -0.9806
H 3.0704 0.5251 1.1996
H 2.2711 0.4099 -0.3814
H 1.8962 1.8592 3.0327
H 0.5619 3.8876 3.5005
H -0.7864 4.9351 1.6964
H 0.5420 1.9152 -1.0325
H -0.5068 -0.1405 0.3495
H -0.0597 -2.7304 1.5695
H -1.8291 -3.6831 0.4073
H -2.4093 -2.0842 -0.0434
H -0.2060 -3.6612 -1.3454
H -1.0010 -2.6495 -3.3463
H -2.4924 -2.4692 -2.4105
H -1.2598 -0.2303 -3.3839
H -1.8480 -0.2184 -1.7095
H 1.3981 -1.9378 -1.0742

Harmonic vibrations (cm^-1): 18, 23, 41, 62, 80, 125, 160, 190, 204, 219, 222, 312, 345, 373, 392, 397, 421, 445, 496, 549, 576, 608, 619, 646, 686, 698, 725, 736, 802, 820, 857, 872, 892, 917, 922, 927, 935, 949, 968, 974, 995, 1001, 1016, 1033, 1060, 1068, 1100, 1116, 1116, 1132, 1142, 1176, 1184, 1205, 1225, 1231, 1234, 1259, 1268, 1296, 1310, 1312, 1313, 1328, 1338, 1339, 1363, 1370, 1382, 1394, 1462, 1472, 1474, 1493, 1508, 1515, 1527, 1623, 1644, 1767, 3002, 3023, 3041, 3051, 3065, 3071, 3096, 3115, 3119, 3123, 3130, 3182, 3191, 3200, 3217, 3513
Zero-point energy: 7.633 eV
Entropy at 298.15 K (vibrations below 60 cm^-1 counted as 60): 528.3 J/(mol K)
Rotational constants (GHz): 0.551, 0.267, 0.203